Effects of one substituent, computed (gas phase, 298.15 K, machine-learned potential, ±2 kJ/mol):

Deprotonation enthalpy

| substituent | molecule | product | deprotonation enthalpy (kJ/mol) |
| --- | --- | --- | --- |
| mercapto | CC(=O)NCS(=O)(=O)NCS | CC(=O)N[CH-]S(=O)(=O)NCS | 1488 |
| acetamido | CC(=O)NCNS(=O)(=O)CNC(C)=O | CC(=O)N[CH-]S(=O)(=O)NCNC(C)=O | 1480 |
| nitro | CC(=O)NCS(=O)(=O)NC[N+](=O)[O-] | CC(=O)N[CH-]S(=O)(=O)NC[N+](=O)[O-] | 1469 |
| acetoxy | CC(=O)NCS(=O)(=O)NCOC(C)=O | CC(=O)N[CH-]S(=O)(=O)NCOC(C)=O | 1498 |
| H | CNS(=O)(=O)CNC(C)=O | CNS(=O)(=O)[CH-]NC(C)=O | 1502 |
| ethyl | CCCNS(=O)(=O)CNC(C)=O | CCCNS(=O)(=O)[CH-]NC(C)=O | 1503 |
| carbamoyl | CC(=O)NCS(=O)(=O)NCC(N)=O | CC(=O)N[CH-]S(=O)(=O)NCC(N)=O | 1479 |
| carboxy | CC(=O)NCS(=O)(=O)NCC(=O)O | CC(=O)N[CH-]S(=O)(=O)NCC(=O)O | 1469 |
| formyl | CC(=O)NCS(=O)(=O)NCC=O | CC(=O)N[CH-]S(=O)(=O)NCC=O | 1498 |
| bromo | CC(=O)NCS(=O)(=O)NCBr | CC(=O)N[CH-]S(=O)(=O)NCBr | 1475 |
| methyl | CCNS(=O)(=O)CNC(C)=O | CCNS(=O)(=O)[CH-]NC(C)=O | 1516 |
| chloro | CC(=O)NCS(=O)(=O)NCCl | CC(=O)N[CH-]S(=O)(=O)NCCl | 1460 |

Proton affinity

| substituent | molecule | product | proton affinity (kJ/mol) |
| --- | --- | --- | --- |
| mercapto | CC(C)(C)c1cc(S)no1 | CC(C)(C)c1cc(S)[nH+]o1 | 886 |
| fluoro | CC(C)(C)c1cc(F)no1 | CC(C)(C)c1cc(F)[nH+]o1 | 852 |
| methoxy | COc1cc(C(C)(C)C)on1 | COc1cc(C(C)(C)C)o[nH+]1 | 903 |
| methylsulfonyl | CC(C)(C)c1cc(S(C)(=O)=O)no1 | CC(C)(C)c1cc(S(C)(=O)=O)[nH+]o1 | 853 |
| hydroxymethyl | CC(C)(C)c1cc(CO)no1 | CC(C)(C)c1cc(CO)[nH+]o1 | 916 |
| amino | CC(C)(C)c1cc(N)no1 | CC(C)(C)c1cc(N)[nH+]o1 | 922 |
| vinyl | C=Cc1cc(C(C)(C)C)on1 | C=Cc1cc(C(C)(C)C)o[nH+]1 | 902 |
| dimethylamino | CN(C)c1cc(C(C)(C)C)on1 | CN(C)c1cc(C(C)(C)C)o[nH+]1 | 947 |
| isopropyl | CC(C)c1cc(C(C)(C)C)on1 | CC(C)c1cc(C(C)(C)C)o[nH+]1 | 915 |
| acetoxy | CC(=O)Oc1cc(C(C)(C)C)on1 | CC(=O)Oc1cc(C(C)(C)C)o[nH+]1 | 912 |
| H | CC(C)(C)c1ccno1 | CC(C)(C)c1cc[nH+]o1 | 882 |
| hydroxy | CC(C)(C)c1cc(O)no1 | CC(C)(C)c1cc(O)[nH+]o1 | 886 |

| substituent | molecule | product | proton affinity (kJ/mol) |
| --- | --- | --- | --- |
| acetamido | CC(=O)NC1CN(N(C)C)CCO1 | CC(=O)NC1C[NH+](N(C)C)CCO1 | 991 |
| chloro | CN(C)N1CCOC(Cl)C1 | CN(C)[NH+]1CCOC(Cl)C1 | 909 |
| nitro | CN(C)N1CCOC([N+](=O)[O-])C1 | CN(C)[NH+]1CCOC([N+](=O)[O-])C1 | 914 |
| acetoxy | CC(=O)OC1CN(N(C)C)CCO1 | CC(=O)OC1C[NH+](N(C)C)CCO1 | 962 |
| methylthio | CSC1CN(N(C)C)CCO1 | CSC1C[NH+](N(C)C)CCO1 | 948 |
| carboxy | CN(C)N1CCOC(C(=O)O)C1 | CN(C)[NH+]1CCOC(C(=O)O)C1 | 947 |
| methyl | CC1CN(N(C)C)CCO1 | CC1C[NH+](N(C)C)CCO1 | 947 |
| mercapto | CN(C)N1CCOC(S)C1 | CN(C)[NH+]1CCOC(S)C1 | 936 |
| bromo | CN(C)N1CCOC(Br)C1 | CN(C)[NH+]1CCOC(Br)C1 | 935 |
| benzyl | CN(C)N1CCOC(Cc2ccccc2)C1 | CN(C)[NH+]1CCOC(Cc2ccccc2)C1 | 958 |
| isopropyl | CC(C)C1CN(N(C)C)CCO1 | CC(C)C1C[NH+](N(C)C)CCO1 | 951 |
| phenyl | CN(C)N1CCOC(c2ccccc2)C1 | CN(C)[NH+]1CCOC(c2ccccc2)C1 | 960 |